Molecules in contact (calculated, isolated molecules, best geometry found, against the relaxed molecules far apart, from a machine-learned potential, ±0.1 kcal/mol):

pair,energy gained on contact (kcal/mol),closest contact
S=C=NCBr with CC,2.8,H···H 2.50 Å
[SiH3][C@@H]1CO1 with CC=O,3.4,H···O 2.53 Å
CCCCN with COC,3.8,H···O 2.18 Å
NC(=O)/C=C/O with C#N,7.4,O···H 1.94 Å